Reaction enthalpies from bond strengths (calculated, gas phase, 298.15 K, bond dissociation enthalpies in kJ/mol, ±2 kJ/mol)

CC#CC=CCOO + CCl (chloromethane) -> COO (methyl hydroperoxide) + CC#CC=CCCl: ΔH 4.5 kJ/mol
  broken: O-C in CC#CC=CCOO 213.2, C-Cl in CCl (chloromethane) 349.7
  formed: O-C in COO (methyl hydroperoxide) 284.6, C-Cl in CC#CC=CCCl 273.8

CC(C)c1ccnc(O)c1 + Br (hydrogen bromide) -> Oc1cc(Br)ccn1 + CCC (propane): ΔH 37.0 kJ/mol
  broken: C-C in CC(C)c1ccnc(O)c1 424.7, Br-H in Br (hydrogen bromide) 364.7
  formed: C-Br in Oc1cc(Br)ccn1 340.6, C-H in CCC (propane) 411.8

Cc1c[nH]nc1B(O)O + C (methane) -> CCc1c[nH]nc1B(O)O + [H][H] (hydrogen): ΔH 52.8 kJ/mol
  broken: C-H in Cc1c[nH]nc1B(O)O 382.2, C-H in C (methane) 438.0
  formed: C-C in CCc1c[nH]nc1B(O)O 332.0, H-H in [H][H] (hydrogen) 435.4

CC(C)(C)c1cccc(C(=O)NCN)c1 + ClCl (chlorine) -> CC(C)(CCl)c1cccc(C(=O)NCN)c1 + Cl (hydrogen chloride): ΔH -118.8 kJ/mol
  broken: C-H in CC(C)(C)c1cccc(C(=O)NCN)c1 427.5, Cl-Cl in ClCl (chlorine) 242.0
  formed: C-Cl in CC(C)(CCl)c1cccc(C(=O)NCN)c1 357.2, H-Cl in Cl (hydrogen chloride) 431.1